**Computed effects of one substituent (gas phase, 298.15 K, ±2 kJ/mol)**

**Bond dissociation enthalpy**

substituent	molecule	product	bond dissociation enthalpy (kJ/mol)
formyl	O=CN1CCN(Cc2ccccc2)CC1	O=CN1C[CH]N(Cc2ccccc2)CC1 + [H]	390.4
methoxycarbonyl	COC(=O)N1CCN(Cc2ccccc2)CC1	COC(=O)N1C[CH]N(Cc2ccccc2)CC1 + [H]	390.5
ethyl	CCN1CCN(Cc2ccccc2)CC1	CCN1C[CH]N(Cc2ccccc2)CC1 + [H]	390.7
carboxy	O=C(O)N1CCN(Cc2ccccc2)CC1	O=C(O)N1C[CH]N(Cc2ccccc2)CC1 + [H]	390.8
dimethylamino	CN(C)N1CCN(Cc2ccccc2)CC1	CN(C)N1C[CH]N(Cc2ccccc2)CC1 + [H]	391.3
chloro	ClN1CCN(Cc2ccccc2)CC1	ClN1C[CH]N(Cc2ccccc2)CC1 + [H]	391.5
methoxy	CON1CCN(Cc2ccccc2)CC1	CON1C[CH]N(Cc2ccccc2)CC1 + [H]	391.7
fluoro	FN1CCN(Cc2ccccc2)CC1	FN1C[CH]N(Cc2ccccc2)CC1 + [H]	391.9
vinyl	C=CN1CCN(Cc2ccccc2)CC1	C=CN1C[CH]N(Cc2ccccc2)CC1 + [H]	392.3
methylsulfonyl	CS(=O)(=O)N1CCN(Cc2ccccc2)CC1	CS(=O)(=O)N1C[CH]N(Cc2ccccc2)CC1 + [H]	392.3
aminomethyl	NCN1CCN(Cc2ccccc2)CC1	NCN1C[CH]N(Cc2ccccc2)CC1 + [H]	392.6
acetoxy	CC(=O)ON1CCN(Cc2ccccc2)CC1	CC(=O)ON1C[CH]N(Cc2ccccc2)CC1 + [H]	393.0

**Deprotonation enthalpy**

substituent	molecule	product	deprotonation enthalpy (kJ/mol)
cyano	N#CN1CCC(C(=O)O)CC1=O	N#CN1CCC(C(=O)O)[CH-]C1=O	1460.2
carbamoyl	NC(=O)N1CCC(C(=O)O)CC1=O	NC(=O)N1CCC(C(=O)O)[CH-]C1=O	1469.4
mercapto	O=C(O)C1CCN(S)C(=O)C1	O=C(O)C1[CH-]C(=O)N(S)CC1	1471.1
methoxy	CON1CCC(C(=O)O)CC1=O	CON1CCC(C(=O)O)[CH-]C1=O	1489.6
H	O=C1CC(C(=O)O)CCN1	O=C1[CH-]C(C(=O)O)CCN1	1490.4
acetamido	CC(=O)NN1CCC(C(=O)O)CC1=O	CC(=O)NN1CCC(C(=O)O)[CH-]C1=O	1496.2
chloro	O=C(O)C1CCN(Cl)C(=O)C1	O=C(O)C1[CH-]C(=O)N(Cl)CC1	1499.8
hydroxy	O=C(O)C1CCN(O)C(=O)C1	O=C(O)C1[CH-]C(=O)N(O)CC1	1500.2
phenyl	O=C(O)C1CCN(c2ccccc2)C(=O)C1	O=C(O)C1[CH-]C(=O)N(c2ccccc2)CC1	1509.7
methyl	CN1CCC(C(=O)O)CC1=O	CN1CCC(C(=O)O)[CH-]C1=O	1513.7
dimethylamino	CN(C)N1CCC(C(=O)O)CC1=O	CN(C)N1CCC(C(=O)O)[CH-]C1=O	1532.2
isopropyl	CC(C)N1CCC(C(=O)O)CC1=O	CC(C)N1CCC(C(=O)O)[CH-]C1=O	1537.5

substituent	molecule	product	deprotonation enthalpy (kJ/mol)
bromo	CCCC(Br)CO	CCCC(Br)C[O-]	1525.2
2-oxopropyl	CCCC(CO)CC(C)=O	CCCC(C[O-])CC(C)=O	1536.6
methylthio	CCCC(CO)SC	CCCC(C[O-])SC	1546.4
isopropenyl	C=C(C)C(CO)CCC	C=C(C)C(C[O-])CCC	1553.9
4-aminophenyl	CCCC(CO)c1ccc(N)cc1	CCCC(C[O-])c1ccc(N)cc1	1556.8
aminomethyl	CCCC(CN)CO	CCCC(CN)C[O-]	1557.2
amino	CCCC(N)CO	CCCC(N)C[O-]	1558.9
H	CCCCCO	CCCCC[O-]	1573.6